**Calculated geometry (gas phase, Å, at the energy minimum)**

16
C6H7NOS
N -3.2755 0.5379 -2.4500
C -1.3366 0.7287 -0.7448
H 2.4733 -1.7480 -0.9742
H -1.8822 -1.0139 0.2731
H -0.6669 1.5677 -0.8485
O 0.9710 1.8577 0.6582
C -2.4109 0.6179 -1.6830
C -1.1873 -0.1843 0.2243
H -0.5257 -0.5205 2.2146
H 1.2674 0.9936 2.4513
C 1.7213 -1.0149 -0.6923
H 0.9313 -1.0033 -1.4386
C -0.1096 -0.2185 1.2514
S 1.0899 -1.5599 0.9032
C 0.7577 0.9929 1.4738
H 2.1829 -0.0331 -0.6187
SMILES: CS[C@@H](C=O)/C=C/C#N

16
C6H7NOS
C -0.1820 -1.0346 -0.0561
H -0.0967 2.3721 2.3767
C 0.1280 1.4547 1.8384
H 2.0557 1.2771 -1.3572
H -0.1588 0.3420 -1.7041
C -1.1363 -1.8406 -0.5377
H -1.3943 -2.7634 -0.0405
H -0.3868 0.6266 2.3179
S -0.4787 1.7155 0.1604
H 1.2031 1.2881 1.8493
H 0.3483 -1.3250 0.8401
C -1.8606 -1.5280 -1.7307
C 1.7098 0.4928 -0.6661
N -2.4364 -1.2685 -2.7020
C 0.2204 0.2508 -0.6853
O 2.4652 -0.0596 0.0969
SMILES: CS[C@@H](C=O)/C=C\C#N

27
C9H16OS
S -0.8185 -0.7292 -2.2691
H 1.5077 1.3127 0.9622
H 0.2829 1.3932 -2.5483
C 0.0074 0.5703 -3.2030
C -1.1563 -0.8994 1.4102
H 0.7161 -0.2017 3.2799
H -1.6023 -1.0307 0.4259
C 0.5597 -1.2598 -1.1795
H 0.8886 0.1865 -3.7132
H -0.5118 -1.7509 1.6325
C 0.0525 0.6056 2.9685
H 0.0904 -1.9902 -0.5242
H 1.0872 -2.9623 -2.4792
H -0.8136 0.6119 3.6308
C 0.8389 0.5163 0.6455
C -1.3263 1.5702 1.1257
O 2.5029 -1.5335 -2.5742
H 2.1640 0.1683 -0.9082
C -0.3921 0.4177 1.5147
H 0.5836 1.5498 3.0953
H -1.6698 1.4525 0.0978
H -0.8177 2.5310 1.2126
C 1.2331 -0.1430 -0.4503
H -2.1970 1.5855 1.7838
H -0.7146 0.9161 -3.9385
H -1.9678 -0.8990 2.1393
C 1.4729 -1.9879 -2.1371
SMILES: CS[C@@H](C=O)/C=C\C(C)(C)C